Bond dissociation enthalpies of CSC(C)CCCl, calculated (gas phase, 298.15 K, ±0.019 eV)

{"bond": "C-H", "radicals_formed": "[CH2]C(CCCl)SC + [H]", "bond_dissociation_enthalpy_ev": 4.372}
{"bond": "C-H", "radicals_formed": "CSC(C)[CH]CCl + [H]", "bond_dissociation_enthalpy_ev": 4.236}
{"bond": "C-H", "radicals_formed": "CSC(C)C[CH]Cl + [H]", "bond_dissociation_enthalpy_ev": 4.235}
{"bond": "C-H", "radicals_formed": "[CH2]SC(C)CCCl + [H]", "bond_dissociation_enthalpy_ev": 4.056}
{"bond": "C-H", "radicals_formed": "CS[C](C)CCCl + [H]", "bond_dissociation_enthalpy_ev": 4.003}
{"bond": "C-C", "radicals_formed": "[CH2]C(C)SC + [CH2]Cl", "bond_dissociation_enthalpy_ev": 3.815}
{"bond": "C-Cl", "radicals_formed": "[CH2]CC(C)SC + [Cl]", "bond_dissociation_enthalpy_ev": 3.708}
{"bond": "C-C", "radicals_formed": "CS[CH]CCCl + [CH3]", "bond_dissociation_enthalpy_ev": 3.578}
{"bond": "C-C", "radicals_formed": "C[CH]SC + [CH2]CCl", "bond_dissociation_enthalpy_ev": 3.570}
{"bond": "C-S", "radicals_formed": "[CH3] + CC([S])CCCl", "bond_dissociation_enthalpy_ev": 3.189}
{"bond": "C-S", "radicals_formed": "C[S] + C[CH]CCCl", "bond_dissociation_enthalpy_ev": 3.141}